Enthalpies of isomers (calculated, gas phase, 298.15 K)

C9H19NO (±2 kJ/mol)

isomer: relative enthalpy (kJ/mol)
CC(C)(C)C(C)(C)CC(N)=O: 0
CC(=O)NCCCC(C)(C)C: 6
NC[C@H]1CC[C@H](CCO)CC1: 77
CC(C)(C)N1CC[C@@H](CO)C1: 103

C10H9FN2O2 (±1 kJ/mol)

N[C@@H]1C(=O)NC(=O)[C@H]1c1ccc(F)cc1: 0
N[C@@H]1C(=O)NC(=O)[C@@H]1c1ccc(F)cc1: 5

C5H5NO3 (±0.8 kJ/mol)

N#C[C@@H](O)/C=C\C(=O)O: 0
N#C[C@@H](O)/C=C/C(=O)O: 2